Geometry, calculated (gas phase, Å, at the energy minimum)

31
C12H15ClO3
H 2.393 -2.237 -0.403
O -3.502 0.083 -0.335
H -1.836 0.477 1.804
C 1.985 -1.414 -0.991
C 0.322 1.929 -0.417
C -2.094 -0.050 -0.266
H -1.647 0.236 -1.224
C 2.497 2.109 0.573
C -0.292 -1.858 0.102
H 2.177 -0.494 -0.435
C 1.650 2.327 -0.506
C 2.031 1.506 1.733
C 0.698 1.115 1.802
H -2.261 -1.789 0.938
O -2.406 -2.312 -0.999
C -1.623 0.908 0.823
H -3.815 -0.683 -0.828
H 0.332 0.650 2.709
H 0.174 -1.348 0.945
O -0.033 -1.524 -2.246
H 2.028 2.802 -1.399
H -0.335 2.108 -1.257
Cl 4.155 2.594 0.469
C -1.773 -1.521 -0.001
H 2.467 -1.367 -1.962
H -2.250 1.797 0.731
H -0.198 -2.932 0.295
C -0.176 1.314 0.734
H -1.874 -2.193 -1.797
C 0.504 -1.581 -1.155
H 2.700 1.349 2.565
SMILES: CC(=O)C[C@H](O)[C@@H](O)Cc1ccc(Cl)cc1

24
C6H13O4P
P -1.097 -1.759 0.050
C 0.335 0.493 0.949
O -1.593 -2.023 1.405
H 1.326 1.918 -1.519
H -2.041 0.154 1.690
C 1.616 1.224 0.528
H 0.364 0.187 1.996
H -0.893 1.787 -0.277
O -2.158 -1.102 -0.925
H -1.218 -3.783 -0.628
H -0.737 2.282 1.407
C 0.839 -0.199 -1.335
C 1.705 1.039 -1.000
H 1.610 2.273 0.824
O -0.638 -3.031 -0.777
H -2.537 -0.338 -0.452
C 0.381 -0.743 0.028
C -0.859 1.418 0.750
H 1.158 -1.398 0.432
H 2.470 0.753 1.015
H -0.025 0.082 -1.936
H 1.384 -0.954 -1.896
O -2.128 0.813 0.989
H 2.737 0.907 -1.318
SMILES: O=P(O)(O)[C@H]1CCC[C@H]1CO

24
C6H13O4P
O -2.657 -0.712 0.932
H -2.878 -0.080 0.225
H 3.088 -0.139 -0.348
P -1.312 -1.434 0.523
C 0.156 0.580 -0.697
H 0.303 -0.167 -1.486
O -2.207 0.773 -1.324
C 2.352 0.319 0.309
H 1.499 -1.688 0.320
C 1.386 -0.753 0.868
C 1.472 1.320 -0.464
H 1.277 2.205 0.147
H -2.009 -0.010 -1.851
C -0.987 1.484 -1.101
H 2.901 0.815 1.107
H 1.554 -0.970 1.920
H -1.250 -3.284 1.566
H -0.283 0.520 1.417
C -0.022 -0.187 0.624
O -1.335 -2.133 -0.767
H 1.929 1.658 -1.392
O -1.056 -2.367 1.779
H -0.718 2.044 -2.000
H -1.204 2.204 -0.310
SMILES: O=P(O)(O)[C@H]1CCC[C@@H]1CO